## Conformers of COc1cnc(SCN)n1C(F)(F)F, calculated (gas phase, atoms numbered as in the SMILES, hydrogens last, machine-learned potential, ±0.004 eV)

conformer,shape,relative energy (eV)
1,C1-O2-C3-C4 0°; N5-C6-S7-C8 -2°; C6-S7-C8-N9 70°; S7-C8-N9-H21 -65°; C6-N10-C11-F12 4°,0.000
2,C1-O2-C3-C4 0°; N5-C6-S7-C8 1°; C6-S7-C8-N9 178°; S7-C8-N9-H21 -61°; C6-N10-C11-F12 -119°,0.127
3,C1-O2-C3-C4 -1°; N5-C6-S7-C8 -4°; C6-S7-C8-N9 73°; S7-C8-N9-H21 -79°; C6-N10-C11-F12 5°,0.134